Enthalpies of isomers of C12H15F3N2O4S, calculated (isolated molecules, 298.15 K, from a machine-learned potential, ±0.3 kcal/mol)

isomer: enthalpy above the lowest of these (kcal/mol)
CCO[C@H](C(=O)NC=O)[C@@](C)(COC(F)(F)F)c1cscn1: 0.5
CCO[C@H](C(=O)NC=O)[C@](C)(COC(F)(F)F)c1cscn1: 0.0